Relaxed molecules, calculated positions (nm). Atoms in no particular order

H1: at (-0.0133, -0.0643, 0.1638)
O2: at (-0.0705, 0.0769, -0.1221)
H3: at (0.0999, -0.1355, 0.0525)
H4: at (0.0948, 0.1372, 0.0101)
H5: at (-0.0738, -0.1475, 0.0194)
H6: at (-0.0565, 0.1626, -0.1623)
C7: at (0.0046, -0.0824, 0.0576)
B8: at (0.0146, 0.0530, -0.0190)

SMILES: CBO

---

H1: at (0.1038, -0.0533, 0.1137)
H2: at (-0.1072, 0.0184, -0.1722)
C3: at (0.1338, 0.0812, -0.0547)
H4: at (-0.2304, -0.0929, 0.2134)
O5: at (0.0399, 0.1572, -0.1237)
O6: at (0.1650, -0.0391, -0.1255)
C7: at (-0.0879, 0.0980, -0.1002)
C8: at (-0.1587, -0.1528, 0.1565)
H9: at (-0.1421, 0.0926, 0.1117)
H10: at (-0.2002, -0.2515, 0.1388)
C11: at (-0.0825, 0.0358, 0.0397)
C12: at (0.0671, 0.0417, 0.0759)
O13: at (-0.1340, -0.0951, 0.0302)
H14: at (-0.1623, 0.1763, -0.1108)
H15: at (0.0860, 0.1192, 0.1500)
H16: at (-0.0671, -0.1629, 0.2152)
N17: at (0.2653, -0.0098, -0.2230)
H18: at (0.2245, 0.1405, -0.0457)
O19: at (0.2871, -0.1035, -0.2895)

SMILES: CO[C@@H]1CO[C@H](ON=O)C1

---

H1: at (-0.2509, -0.2119, 0.1439)
H2: at (-0.3645, 0.0507, -0.0542)
H3: at (-0.0787, -0.1504, 0.1696)
H4: at (0.4045, -0.1004, 0.0297)
C5: at (-0.0848, 0.0409, -0.0210)
H6: at (0.1772, 0.0575, -0.0884)
H7: at (-0.1795, 0.1095, -0.1984)
C8: at (-0.1911, -0.0540, 0.0176)
H9: at (0.0176, 0.0512, 0.1731)
H10: at (0.4273, 0.0421, -0.0751)
C11: at (-0.0951, 0.1172, -0.1314)
S12: at (0.2965, 0.0959, 0.1198)
C13: at (-0.3212, -0.0492, -0.0574)
H14: at (0.5181, 0.0275, 0.0762)
C15: at (0.1582, 0.0629, 0.0184)
C16: at (-0.1723, -0.1431, 0.1161)
H17: at (-0.0189, 0.1900, -0.1553)
H18: at (-0.3923, -0.1195, -0.0144)
C19: at (0.0336, 0.0517, 0.0659)
C20: at (0.4231, 0.0066, 0.0277)
H21: at (-0.3070, -0.0752, -0.1624)

SMILES: C=C(C)C(=C)/C=C/SC

---

H1: at (0.3254, -0.1469, 0.1656)
C2: at (0.1339, 0.0325, 0.2445)
H3: at (-0.2177, 0.1407, -0.0959)
C4: at (-0.0088, 0.0497, 0.0470)
H5: at (-0.1252, -0.0339, -0.3318)
H6: at (-0.1943, 0.1272, -0.3497)
C7: at (0.0990, -0.0027, 0.1087)
H8: at (0.1609, -0.0731, 0.0546)
H9: at (-0.3408, -0.0990, -0.2381)
C10: at (0.2385, -0.0132, 0.3167)
C11: at (-0.1547, 0.0704, -0.1493)
H12: at (0.2536, 0.0213, 0.4181)
H13: at (0.0138, -0.0546, -0.1417)
N14: at (-0.3351, -0.0111, -0.2876)
O15: at (0.4302, -0.1484, 0.3365)
H16: at (-0.0711, 0.1205, 0.1008)
C17: at (0.3375, -0.1094, 0.2684)
H18: at (-0.3675, -0.0278, -0.3820)
C19: at (-0.1968, 0.0367, -0.2886)
C20: at (-0.0479, 0.0170, -0.0883)
H21: at (0.0673, 0.1038, 0.2922)

SMILES: NC/C=C/C=C/C=C\C=O

---

C1: at (0.1989, 0.1002, -0.1101)
O2: at (0.1501, -0.0098, 0.2200)
H3: at (0.2872, 0.0447, -0.3102)
C4: at (0.2362, 0.0161, -0.2200)
H5: at (-0.1437, 0.1566, 0.0001)
C6: at (-0.0695, -0.0026, 0.1211)
H7: at (-0.0345, -0.1793, 0.0482)
C8: at (0.1382, 0.0205, -0.0190)
C9: at (0.0754, 0.0468, 0.1139)
H10: at (-0.1101, 0.0314, 0.2166)
H11: at (0.2154, 0.2061, -0.1001)
H12: at (-0.1185, 0.0068, -0.0867)
C13: at (-0.1560, 0.0483, 0.0072)
H14: at (0.0764, 0.1549, 0.1282)
H15: at (-0.3154, -0.0947, 0.0351)
H16: at (-0.3623, 0.0473, -0.0587)
C17: at (-0.3028, 0.0129, 0.0258)
H18: at (-0.3427, 0.0591, 0.1161)
O19: at (-0.0707, -0.1448, 0.1306)
O20: at (0.1350, -0.1085, -0.0650)
H21: at (0.2019, -0.2038, -0.2364)
C22: at (0.1954, -0.1086, -0.1872)
H23: at (0.1165, -0.0995, 0.2308)

SMILES: CC[C@@H](O)[C@@H](O)c1ccco1

---

H1: at (0.2018, 0.1340, -0.0800)
C2: at (0.1344, 0.0546, -0.1115)
H3: at (-0.1000, -0.0070, -0.1894)
N4: at (-0.0835, -0.1683, -0.0614)
H5: at (0.1276, 0.1250, 0.1252)
C6: at (-0.0408, 0.0531, 0.2127)
C7: at (-0.0949, -0.0257, -0.0823)
H8: at (0.1091, 0.0711, -0.2161)
H9: at (-0.0873, -0.1908, 0.0371)
H10: at (-0.0030, 0.0831, 0.3087)
Br11: at (-0.2113, -0.0270, 0.2261)
H12: at (0.0024, -0.2053, -0.0995)
N13: at (0.0131, 0.0588, -0.0319)
H14: at (-0.1879, 0.0078, -0.0379)
C15: at (0.0328, 0.0772, 0.1030)
H16: at (0.1878, -0.0408, -0.1033)

SMILES: CN(/C=C\Br)CN